# Deprotonation enthalpies, calculated (isolated molecules, 298.15 K, from a machine-learned potential, ±3 kJ/mol)

## N#CCc1ccc[nH]1

| ion formed | atom | deprotonation enthalpy (kJ/mol) |
| --- | --- | --- |
| N#CCc1ccc[n-]1 | N | 1453 |
| N#C[CH-]c1ccc[nH]1 | C | 1487 |

## N#Cc1ccc(-c2ccc(C(F)(F)F)[nH]2)cc1

| ion formed | atom | deprotonation enthalpy (kJ/mol) |
| --- | --- | --- |
| N#Cc1ccc(-c2ccc(C(F)(F)F)[n-]2)cc1 | N | 1360 |

## N#Cc1ccc(-c2ccc(C3CO3)[nH]2)cc1

| ion formed | atom | deprotonation enthalpy (kJ/mol) |
| --- | --- | --- |
| N#Cc1ccc(-c2ccc(C3CO3)[n-]2)cc1 | N | 1397 |